Computed enthalpies of isomers (gas phase, 298.15 K, machine-learned potential, ±2 kJ/mol)

C9H9ClO3:

isomer: relative enthalpy (kJ/mol)
COC(=O)COc1cccc(Cl)c1: 0.0
O=C1OC[C@H](CCl)[C@@H]1c1ccco1: 2.5

C12H17N3O3S2:

O=C(OCCO[C@H]1CC[C@@H]2CCS[C@@H]2C1)c1nnsn1: 0.0
O=C(OCCO[C@H]1CC[C@@H]2CCS[C@H]2C1)c1nnsn1: 2.3
O=C(OCCO[C@H]1CC[C@H]2CCS[C@@H]2C1)c1nnsn1: 9.6
O=C(OCCO[C@H]1CC[C@H]2CCS[C@H]2C1)c1nnsn1: 10.0

C9H7N3:

Cc1ccc2nc(C#N)[nH]c2c1: 0.0
N#CCNc1cccc(C#N)c1: 75.7
c1cnc2nnc3c(c2c1)CC3: 224.0